## Conformers, calculated (gas phase, atoms numbered as in the SMILES, hydrogens last, from a machine-learned potential, ±0.4 kJ/mol)

### C=Cc1c(C(=O)Cc2cccc(N(C)C)c2)ccc2ccnnc12

conformer	shape	ΔE (kJ/mol)
1	C1-C2-C3-C4 -36°; C3-C4-C5-O6 124°; C4-C5-C7-C8 -53°; C5-C7-C8-C9 -80°; C11-C12-N13-C14 16°	0.0
2	C1-C2-C3-C4 36°; C3-C4-C5-O6 -126°; C4-C5-C7-C8 54°; C5-C7-C8-C9 84°; C11-C12-N13-C14 22°	1.4
3	C1-C2-C3-C4 -37°; C3-C4-C5-O6 125°; C4-C5-C7-C8 -64°; C5-C7-C8-C9 105°; C11-C12-N13-C14 163°	3.6
4	C1-C2-C3-C4 40°; C3-C4-C5-O6 -135°; C4-C5-C7-C8 27°; C5-C7-C8-C9 -120°; C11-C12-N13-C14 19°	6.1
5	C1-C2-C3-C4 -40°; C3-C4-C5-O6 133°; C4-C5-C7-C8 -31°; C5-C7-C8-C9 117°; C11-C12-N13-C14 17°	6.9

### C=Cc1c(C(=O)O)cccc1N(C)CN[C@@]1(S)CCNC1

conformer	shape	ΔE (kJ/mol)
1	C1-C2-C3-C4 118°; C3-C4-C5-O6 19°; C4-C5-O7-H25 -178°; C10-C11-N12-C13 -20°; C11-N12-C14-N15 -70°	0.0
2	C1-C2-C3-C4 -129°; C3-C4-C5-O6 10°; C4-C5-O7-H25 -179°; C10-C11-N12-C13 21°; C11-N12-C14-N15 69°	1.0
3	C1-C2-C3-C4 59°; C3-C4-C5-O6 40°; C4-C5-O7-H25 -176°; C10-C11-N12-C13 29°; C11-N12-C14-N15 -177°	8.4
4	C1-C2-C3-C4 48°; C3-C4-C5-O6 45°; C4-C5-O7-H25 -176°; C10-C11-N12-C13 62°; C11-N12-C14-N15 -63°	8.9
5	C1-C2-C3-C4 144°; C3-C4-C5-O6 154°; C4-C5-O7-H25 -178°; C10-C11-N12-C13 -65°; C11-N12-C14-N15 160°	10.5